Distorted molecules: computed positions (pm) and forces (nN, ±0.014); atoms in the order of the SMILES, hydrogens last

**C=C[C@H]([SiH3])OC/C=C\C1CC1**

Energy above the relaxed shape: 730 zJ

C1: at (208.4, -1.9, 306.9); force (-1.500, -3.700, 0.517)
C2: at (106.9, -89.9, 253.6); force (6.038, 14.067, -0.458)
C3: at (7.1, -36.9, 150.0); force (1.949, -2.198, 1.227)
Si4: at (-151.0, -33.0, 236.7); force (-7.265, -2.178, 0.253)
O5: at (-1.8, -141.3, 46.0); force (0.749, 4.945, 1.409)
C6: at (119.3, -126.6, -28.6); force (-1.522, -8.486, -2.806)
C7: at (152.5, 3.4, -89.3); force (2.410, -2.522, 2.465)
C8: at (72.5, 73.4, -161.7); force (-7.103, 2.213, -6.381)
C9: at (-68.7, 32.2, -216.2); force (1.398, 1.985, 4.531)
C10: at (-123.8, 71.6, -342.9); force (1.200, 1.464, -5.310)
C11: at (-186.5, 139.3, -229.8); force (19.307, 9.219, -2.274)
H12: at (208.3, 104.1, 275.7); force (0.314, -1.091, 0.253)
H13: at (292.6, -33.7, 390.5); force (-4.069, 1.088, -3.733)
H14: at (111.3, -179.7, 290.4); force (-0.783, -8.312, 2.274)
H15: at (33.6, 69.8, 117.1); force (-0.275, -2.702, 0.103)
H16: at (-208.2, -177.9, 298.5); force (1.954, 3.094, -1.212)
H17: at (-154.2, 69.1, 343.5); force (0.295, -0.119, -0.070)
H18: at (-270.1, 0.3, 133.3); force (2.199, -0.296, 1.699)
H19: at (90.9, -210.5, -106.0); force (1.474, 2.831, 0.648)
H20: at (199.6, -184.2, 24.4); force (-0.291, 2.244, -0.138)
H21: at (254.0, 31.1, -73.1); force (0.898, 1.055, 0.210)
H22: at (93.4, 165.1, -214.9); force (1.545, 0.536, 0.691)
H23: at (-102.5, -55.8, -175.1); force (-1.182, -3.133, 1.271)
H24: at (-50.7, 125.2, -409.2); force (-1.758, -0.344, 0.921)
H25: at (-190.6, 7.6, -399.5); force (0.640, -0.613, 0.177)
H26: at (-272.0, 124.0, -199.9); force (-13.401, -2.611, 4.795)
H27: at (-134.4, 265.3, -206.9); force (-3.221, -6.438, -1.060)

**C=C/C=C(\C(=O)S(C)(=O)=O)C(C)C**

Energy above the relaxed shape: 47 zJ

C1: at (-61.0, 192.8, -340.3); force (-1.147, 1.692, -1.431)
C2: at (-2.8, 128.3, -240.2); force (1.276, -0.869, 0.616)
C3: at (-74.7, 92.9, -118.1); force (0.604, 0.074, -1.386)
C4: at (-27.7, 23.8, -12.1); force (-0.288, 1.808, -0.051)
C5: at (111.5, -18.7, -10.9); force (3.885, 1.424, -1.444)
O6: at (211.2, 35.8, -62.3); force (-3.546, -1.709, 1.649)
S7: at (145.3, -179.0, 71.3); force (-0.361, -2.659, -3.081)
C8: at (310.8, -216.1, 12.7); force (-1.399, 0.619, 0.402)
O9: at (150.1, -160.0, 212.5); force (-0.193, -0.041, 0.926)
O10: at (55.7, -277.2, 8.8); force (1.489, 2.019, 1.660)
C11: at (-111.5, -2.1, 109.7); force (0.414, -0.586, 0.787)
C12: at (-69.1, 83.4, 230.4); force (2.800, -0.358, -1.392)
C13: at (-257.8, 15.9, 86.7); force (-3.027, -0.283, -0.108)
H14: at (-8.7, 222.9, -433.0); force (-0.483, -0.595, 1.227)
H15: at (-164.2, 227.4, -329.2); force (0.425, -0.292, -0.313)
H16: at (101.9, 102.2, -251.2); force (-0.258, -0.161, 0.344)
H17: at (-178.9, 120.1, -121.4); force (-0.300, 0.098, 0.349)
H18: at (311.0, -224.3, -94.6); force (-0.119, 0.033, -0.443)
H19: at (332.5, -310.4, 58.7); force (0.241, -0.837, 0.406)
H20: at (376.6, -139.2, 47.4); force (0.600, 0.518, 0.198)
H21: at (-93.1, -106.9, 131.9); force (-0.314, -0.283, 0.635)
H22: at (-83.3, 188.0, 208.1); force (-0.134, 0.633, -0.222)
H23: at (39.1, 67.6, 250.4); force (-1.040, 0.247, 0.037)
H24: at (-122.5, 61.0, 319.7); force (-0.857, -0.659, 0.893)
H25: at (-287.1, 121.4, 69.6); force (0.440, -0.746, 0.135)
H26: at (-316.0, -18.3, 175.8); force (0.876, 0.452, -0.966)
H27: at (-295.8, -43.3, 1.2); force (0.418, 0.456, 0.572)